Conformers of C#C[C@@H]1C[C@]2(C#C)CCN[C@H]2S1 (computed, isolated molecules, atoms numbered as in the SMILES, hydrogens last, machine-learned potential, ±0.1 kcal/mol)

conformer  shape                    relative energy (kcal/mol)
1          differs in other angles  0.00
2          differs in other angles  2.40